# Enthalpies of isomers (computed, gas phase, 298.15 K)

## C10H7ClF2 (±0.6 kcal/mol)

isomer                  enthalpy above the lowest of these (kcal/mol)
FC(F)C=C=Cc1ccc(Cl)cc1  1.0
FC(F)CC#Cc1ccc(Cl)cc1   0.0

## C5H11NO2 (±0.4 kcal/mol)

isomer               enthalpy above the lowest of these (kcal/mol)
OCN1CCOCC1           33.7
CC/N=C(\CO)OC        33.5
COCCC(=O)CN          30.6
C[C@@H]1OCNC[C@H]1O  23.8
CC[C@@H](N)OC(C)=O   0.0

## C13H17N3O2 (±0.8 kcal/mol)

isomer                                      enthalpy above the lowest of these (kcal/mol)
CO[C@@]1(C#N)NCCC[C@@H]1OCc1ccccn1          23.6
O=C(Oc1cncnc1)[C@@H]1CC[C@@H]2CNC[C@@H]2C1  0.0

## C16H15N5O2 (±0.3 kcal/mol)

isomer                                enthalpy above the lowest of these (kcal/mol)
NN(COc1ccccc1)c1cncc2cc(/C=N\O)ncc12  1.2
NN(COc1ccccc1)c1cncc2cc(/C=N/O)ncc12  0.0

## C10H13NO2S2 (±0.2 kcal/mol)

isomer                              enthalpy above the lowest of these (kcal/mol)
C=C[C@@H](N/C=C/S(C)(=O)=O)c1cccs1  0.3
C=C[C@@H](N/C=C\S(C)(=O)=O)c1cccs1  0.0

## C7H10O3 (±0.5 kcal/mol)

isomer                     enthalpy above the lowest of these (kcal/mol)
COC[C@@H]1C=C1C(=O)OC      76.6
COC[C@@H]1C=C1OC(C)=O      76.2
CC(=O)OC1=C[C@@H]1CCO      64.3
COCC1=C[C@@H]1CC(=O)O      63.2
COC1=C[C@@H](OC(C)=O)C1    38.1
CC(=O)O[C@@H]1C=C(CO)C1    36.3
O=C(O)C[C@@H]1C=C(CO)C1    29.4
O=C(O)[C@@H]1CCC=C[C@H]1O  0.0

## C6H11NO (±0.18 kcal/mol)

isomer          enthalpy above the lowest of these (kcal/mol)
C/C=N\C(=O)CCC  1.4
C/C=N/C(=O)CCC  0.0

## C7H11FOS (±0.2 kcal/mol)

isomer                            enthalpy above the lowest of these (kcal/mol)
C[S@@](=O)/C=C\[C@@H]1C[C@@H]1CF  2.9
C[S@@](=O)/C=C/[C@@H]1C[C@@H]1CF  1.3
C[S@@](=O)/C=C\[C@H]1C[C@@H]1CF   1.2
C[S@@](=O)/C=C/[C@H]1C[C@H]1CF    0.0